Reaction enthalpies from bond strengths (computed, isolated molecules, 298.15 K, bond dissociation enthalpies in kJ/mol, machine-learned potential, ±2 kJ/mol)

COCCC(O)C(O)[N+](=O)[O-] + O -> OO + COCCC(O)C[N+](=O)[O-]; broken O-C in COCCC(O)C(O)[N+](=O)[O-] 412.8, O-H in O 496.4; formed O-O in OO 209.5, C-H in COCCC(O)C[N+](=O)[O-] 413.8; ΔH 909.2 - 623.3 = 285.9 kJ/mol